## Computed reaction enthalpies from bond strengths (isolated molecules, 298.15 K, bond dissociation enthalpies in kJ/mol, from a machine-learned potential, ±2 kJ/mol)

CCCC(=O)Cc1ccccc1 + OO (hydrogen peroxide) -> O=C(CCCO)Cc1ccccc1 + O (water): ΔH -264.1 kJ/mol
  broken: C-H in CCCC(=O)Cc1ccccc1 426.0, O-O in OO (hydrogen peroxide) 209.5
  formed: C-O in O=C(CCCO)Cc1ccccc1 403.2, H-O in O (water) 496.4

CCCC(=O)c1ccccc1 + CCl (chloromethane) -> CC(C)CC(=O)c1ccccc1 + Cl (hydrogen chloride): ΔH -37.8 kJ/mol
  broken: C-H in CCCC(=O)c1ccccc1 413.3, C-Cl in CCl (chloromethane) 349.7
  formed: C-C in CC(C)CC(=O)c1ccccc1 369.7, H-Cl in Cl (hydrogen chloride) 431.1

CN(C)C(=O)CS + C (methane) -> CS (methanethiol) + CC(=O)N(C)C: ΔH 9.2 kJ/mol
  broken: S-C in CN(C)C(=O)CS 296.7, C-H in C (methane) 438.0
  formed: S-C in CS (methanethiol) 311.1, C-H in CC(=O)N(C)C 414.4